Bond dissociation enthalpy by substituent (calculated, isolated molecules, 298.15 K, ±0.6 kcal/mol)

{"substituent": "dimethylamino", "molecule": "CN(C)c1c[nH]c2cc(-c3ccccc3)ccc12", "product": "CN(C)C1=C[N]c2cc(-c3ccccc3)ccc21 + [H]", "bond_dissociation_enthalpy_kcal_per_mol": 80.0}
{"substituent": "hydroxy", "molecule": "Oc1c[nH]c2cc(-c3ccccc3)ccc12", "product": "OC1=C[N]c2cc(-c3ccccc3)ccc21 + [H]", "bond_dissociation_enthalpy_kcal_per_mol": 83.3}
{"substituent": "methoxy", "molecule": "COc1c[nH]c2cc(-c3ccccc3)ccc12", "product": "COC1=C[N]c2cc(-c3ccccc3)ccc21 + [H]", "bond_dissociation_enthalpy_kcal_per_mol": 83.7}
{"substituent": "mercapto", "molecule": "Sc1c[nH]c2cc(-c3ccccc3)ccc12", "product": "SC1=C[N]c2cc(-c3ccccc3)ccc21 + [H]", "bond_dissociation_enthalpy_kcal_per_mol": 86.3}
{"substituent": "fluoro", "molecule": "Fc1c[nH]c2cc(-c3ccccc3)ccc12", "product": "FC1=C[N]c2cc(-c3ccccc3)ccc21 + [H]", "bond_dissociation_enthalpy_kcal_per_mol": 87.3}
{"substituent": "cyclopropyl", "molecule": "c1ccc(-c2ccc3c(C4CC4)c[nH]c3c2)cc1", "product": "C1=C(C2CC2)c2ccc(-c3ccccc3)cc2[N]1 + [H]", "bond_dissociation_enthalpy_kcal_per_mol": 87.4}
{"substituent": "ethynyl", "molecule": "C#Cc1c[nH]c2cc(-c3ccccc3)ccc12", "product": "C#CC1=C[N]c2cc(-c3ccccc3)ccc21 + [H]", "bond_dissociation_enthalpy_kcal_per_mol": 88.0}
{"substituent": "chloro", "molecule": "Clc1c[nH]c2cc(-c3ccccc3)ccc12", "product": "ClC1=C[N]c2cc(-c3ccccc3)ccc21 + [H]", "bond_dissociation_enthalpy_kcal_per_mol": 88.0}
{"substituent": "bromo", "molecule": "Brc1c[nH]c2cc(-c3ccccc3)ccc12", "product": "BrC1=C[N]c2cc(-c3ccccc3)ccc21 + [H]", "bond_dissociation_enthalpy_kcal_per_mol": 88.4}
{"substituent": "methyl", "molecule": "Cc1c[nH]c2cc(-c3ccccc3)ccc12", "product": "CC1=C[N]c2cc(-c3ccccc3)ccc21 + [H]", "bond_dissociation_enthalpy_kcal_per_mol": 89.2}
{"substituent": "ethyl", "molecule": "CCc1c[nH]c2cc(-c3ccccc3)ccc12", "product": "CCC1=C[N]c2cc(-c3ccccc3)ccc21 + [H]", "bond_dissociation_enthalpy_kcal_per_mol": 89.3}
{"substituent": "isopropyl", "molecule": "CC(C)c1c[nH]c2cc(-c3ccccc3)ccc12", "product": "CC(C)C1=C[N]c2cc(-c3ccccc3)ccc21 + [H]", "bond_dissociation_enthalpy_kcal_per_mol": 89.6}
{"substituent": "aminomethyl", "molecule": "NCc1c[nH]c2cc(-c3ccccc3)ccc12", "product": "NCC1=C[N]c2cc(-c3ccccc3)ccc21 + [H]", "bond_dissociation_enthalpy_kcal_per_mol": 89.9}
{"substituent": "hydroxymethyl", "molecule": "OCc1c[nH]c2cc(-c3ccccc3)ccc12", "product": "OCC1=C[N]c2cc(-c3ccccc3)ccc21 + [H]", "bond_dissociation_enthalpy_kcal_per_mol": 91.0}
{"substituent": "H", "molecule": "c1ccc(-c2ccc3cc[nH]c3c2)cc1", "product": "C1=Cc2ccc(-c3ccccc3)cc2[N]1 + [H]", "bond_dissociation_enthalpy_kcal_per_mol": 91.5}
{"substituent": "cyano", "molecule": "N#Cc1c[nH]c2cc(-c3ccccc3)ccc12", "product": "N#CC1=C[N]c2cc(-c3ccccc3)ccc21 + [H]", "bond_dissociation_enthalpy_kcal_per_mol": 91.9}
{"substituent": "carbamoyl", "molecule": "NC(=O)c1c[nH]c2cc(-c3ccccc3)ccc12", "product": "NC(=O)C1=C[N]c2cc(-c3ccccc3)ccc21 + [H]", "bond_dissociation_enthalpy_kcal_per_mol": 92.1}
{"substituent": "acetyl", "molecule": "CC(=O)c1c[nH]c2cc(-c3ccccc3)ccc12", "product": "CC(=O)C1=C[N]c2cc(-c3ccccc3)ccc21 + [H]", "bond_dissociation_enthalpy_kcal_per_mol": 92.6}
{"substituent": "carboxy", "molecule": "O=C(O)c1c[nH]c2cc(-c3ccccc3)ccc12", "product": "O=C(O)C1=C[N]c2cc(-c3ccccc3)ccc21 + [H]", "bond_dissociation_enthalpy_kcal_per_mol": 93.7}
{"substituent": "nitro", "molecule": "O=[N+]([O-])c1c[nH]c2cc(-c3ccccc3)ccc12", "product": "O=[N+]([O-])C1=C[N]c2cc(-c3ccccc3)ccc21 + [H]", "bond_dissociation_enthalpy_kcal_per_mol": 93.7}

{"substituent": "bromo", "molecule": "CC(CBr)Cc1ccccc1", "product": "C[CH]CBr + [CH2]c1ccccc1", "bond_dissociation_enthalpy_kcal_per_mol": 74.3}
{"substituent": "methylsulfonyl", "molecule": "CC(Cc1ccccc1)CS(C)(=O)=O", "product": "C[CH]CS(C)(=O)=O + [CH2]c1ccccc1", "bond_dissociation_enthalpy_kcal_per_mol": 75.0}
{"substituent": "hydroxymethyl", "molecule": "CC(CCO)Cc1ccccc1", "product": "C[CH]CCO + [CH2]c1ccccc1", "bond_dissociation_enthalpy_kcal_per_mol": 75.8}
{"substituent": "aminomethyl", "molecule": "CC(CCN)Cc1ccccc1", "product": "C[CH]CCN + [CH2]c1ccccc1", "bond_dissociation_enthalpy_kcal_per_mol": 75.8}
{"substituent": "isopropyl", "molecule": "CC(C)CC(C)Cc1ccccc1", "product": "C[CH]CC(C)C + [CH2]c1ccccc1", "bond_dissociation_enthalpy_kcal_per_mol": 75.8}
{"substituent": "ethyl", "molecule": "CCCC(C)Cc1ccccc1", "product": "C[CH]CCC + [CH2]c1ccccc1", "bond_dissociation_enthalpy_kcal_per_mol": 75.9}
{"substituent": "trifluoromethyl", "molecule": "CC(Cc1ccccc1)CC(F)(F)F", "product": "C[CH]CC(F)(F)F + [CH2]c1ccccc1", "bond_dissociation_enthalpy_kcal_per_mol": 76.0}
{"substituent": "chloro", "molecule": "CC(CCl)Cc1ccccc1", "product": "C[CH]CCl + [CH2]c1ccccc1", "bond_dissociation_enthalpy_kcal_per_mol": 76.2}
{"substituent": "cyclopropyl", "molecule": "CC(Cc1ccccc1)CC1CC1", "product": "C[CH]CC1CC1 + [CH2]c1ccccc1", "bond_dissociation_enthalpy_kcal_per_mol": 76.5}
{"substituent": "formyl", "molecule": "CC(CC=O)Cc1ccccc1", "product": "C[CH]CC=O + [CH2]c1ccccc1", "bond_dissociation_enthalpy_kcal_per_mol": 76.6}
{"substituent": "vinyl", "molecule": "C=CCC(C)Cc1ccccc1", "product": "C=CC[CH]C + [CH2]c1ccccc1", "bond_dissociation_enthalpy_kcal_per_mol": 76.9}
{"substituent": "acetyl", "molecule": "CC(=O)CC(C)Cc1ccccc1", "product": "C[CH]CC(C)=O + [CH2]c1ccccc1", "bond_dissociation_enthalpy_kcal_per_mol": 76.9}
{"substituent": "carboxy", "molecule": "CC(CC(=O)O)Cc1ccccc1", "product": "C[CH]CC(=O)O + [CH2]c1ccccc1", "bond_dissociation_enthalpy_kcal_per_mol": 77.0}
{"substituent": "hydroxy", "molecule": "CC(CO)Cc1ccccc1", "product": "C[CH]CO + [CH2]c1ccccc1", "bond_dissociation_enthalpy_kcal_per_mol": 77.0}
{"substituent": "methoxycarbonyl", "molecule": "COC(=O)CC(C)Cc1ccccc1", "product": "C[CH]CC(=O)OC + [CH2]c1ccccc1", "bond_dissociation_enthalpy_kcal_per_mol": 77.2}
{"substituent": "acetoxy", "molecule": "CC(=O)OCC(C)Cc1ccccc1", "product": "C[CH]COC(C)=O + [CH2]c1ccccc1", "bond_dissociation_enthalpy_kcal_per_mol": 77.3}
{"substituent": "fluoro", "molecule": "CC(CF)Cc1ccccc1", "product": "C[CH]CF + [CH2]c1ccccc1", "bond_dissociation_enthalpy_kcal_per_mol": 77.4}
{"substituent": "phenyl", "molecule": "CC(Cc1ccccc1)Cc1ccccc1", "product": "C[CH]Cc1ccccc1 + [CH2]c1ccccc1", "bond_dissociation_enthalpy_kcal_per_mol": 77.4}
{"substituent": "methoxy", "molecule": "COCC(C)Cc1ccccc1", "product": "C[CH]COC + [CH2]c1ccccc1", "bond_dissociation_enthalpy_kcal_per_mol": 78.1}
{"substituent": "ethynyl", "molecule": "C#CCC(C)Cc1ccccc1", "product": "C#CC[CH]C + [CH2]c1ccccc1", "bond_dissociation_enthalpy_kcal_per_mol": 78.3}

{"substituent": "dimethylamino", "molecule": "CN(C)c1ccc(C2CC2)nn1", "product": "CN(C)c1[c]cc(C2CC2)nn1 + [H]", "bond_dissociation_enthalpy_kcal_per_mol": 108.7}
{"substituent": "phenyl", "molecule": "c1ccc(-c2ccc(C3CC3)nn2)cc1", "product": "[c]1cc(C2CC2)nnc1-c1ccccc1 + [H]", "bond_dissociation_enthalpy_kcal_per_mol": 109.7}
{"substituent": "isopropyl", "molecule": "CC(C)c1ccc(C2CC2)nn1", "product": "CC(C)c1[c]cc(C2CC2)nn1 + [H]", "bond_dissociation_enthalpy_kcal_per_mol": 110.0}
{"substituent": "ethyl", "molecule": "CCc1ccc(C2CC2)nn1", "product": "CCc1[c]cc(C2CC2)nn1 + [H]", "bond_dissociation_enthalpy_kcal_per_mol": 110.6}
{"substituent": "cyclopropyl", "molecule": "c1cc(C2CC2)nnc1C1CC1", "product": "[c]1cc(C2CC2)nnc1C1CC1 + [H]", "bond_dissociation_enthalpy_kcal_per_mol": 110.9}
{"substituent": "H", "molecule": "c1cnnc(C2CC2)c1", "product": "[c]1cnnc(C2CC2)c1 + [H]", "bond_dissociation_enthalpy_kcal_per_mol": 111.1}
{"substituent": "ethynyl", "molecule": "C#Cc1ccc(C2CC2)nn1", "product": "C#Cc1[c]cc(C2CC2)nn1 + [H]", "bond_dissociation_enthalpy_kcal_per_mol": 111.9}
{"substituent": "bromo", "molecule": "Brc1ccc(C2CC2)nn1", "product": "Brc1[c]cc(C2CC2)nn1 + [H]", "bond_dissociation_enthalpy_kcal_per_mol": 112.4}
{"substituent": "acetoxy", "molecule": "CC(=O)Oc1ccc(C2CC2)nn1", "product": "CC(=O)Oc1[c]cc(C2CC2)nn1 + [H]", "bond_dissociation_enthalpy_kcal_per_mol": 112.4}
{"substituent": "chloro", "molecule": "Clc1ccc(C2CC2)nn1", "product": "Clc1[c]cc(C2CC2)nn1 + [H]", "bond_dissociation_enthalpy_kcal_per_mol": 112.6}
{"substituent": "cyano", "molecule": "N#Cc1ccc(C2CC2)nn1", "product": "N#Cc1[c]cc(C2CC2)nn1 + [H]", "bond_dissociation_enthalpy_kcal_per_mol": 112.6}
{"substituent": "acetamido", "molecule": "CC(=O)Nc1ccc(C2CC2)nn1", "product": "CC(=O)Nc1[c]cc(C2CC2)nn1 + [H]", "bond_dissociation_enthalpy_kcal_per_mol": 112.7}
{"substituent": "hydroxy", "molecule": "Oc1ccc(C2CC2)nn1", "product": "Oc1[c]cc(C2CC2)nn1 + [H]", "bond_dissociation_enthalpy_kcal_per_mol": 112.8}
{"substituent": "fluoro", "molecule": "Fc1ccc(C2CC2)nn1", "product": "Fc1[c]cc(C2CC2)nn1 + [H]", "bond_dissociation_enthalpy_kcal_per_mol": 112.9}
{"substituent": "formyl", "molecule": "O=Cc1ccc(C2CC2)nn1", "product": "O=Cc1[c]cc(C2CC2)nn1 + [H]", "bond_dissociation_enthalpy_kcal_per_mol": 113.4}
{"substituent": "acetyl", "molecule": "CC(=O)c1ccc(C2CC2)nn1", "product": "CC(=O)c1[c]cc(C2CC2)nn1 + [H]", "bond_dissociation_enthalpy_kcal_per_mol": 113.5}
{"substituent": "nitro", "molecule": "O=[N+]([O-])c1ccc(C2CC2)nn1", "product": "O=[N+]([O-])c1[c]cc(C2CC2)nn1 + [H]", "bond_dissociation_enthalpy_kcal_per_mol": 113.7}
{"substituent": "methylsulfonyl", "molecule": "CS(=O)(=O)c1ccc(C2CC2)nn1", "product": "CS(=O)(=O)c1[c]cc(C2CC2)nn1 + [H]", "bond_dissociation_enthalpy_kcal_per_mol": 114.2}
{"substituent": "carbamoyl", "molecule": "NC(=O)c1ccc(C2CC2)nn1", "product": "NC(=O)c1[c]cc(C2CC2)nn1 + [H]", "bond_dissociation_enthalpy_kcal_per_mol": 114.2}
{"substituent": "carboxy", "molecule": "O=C(O)c1ccc(C2CC2)nn1", "product": "O=C(O)c1[c]cc(C2CC2)nn1 + [H]", "bond_dissociation_enthalpy_kcal_per_mol": 114.4}